# Isomers of C3H6FNS (computed, isolated molecules, 298.15 K, ±0.7 kJ/mol)

isomer	relative enthalpy (kJ/mol)
CS[N@@]1C[C@@H]1F	0.0
CS[N@@]1C[C@H]1F	12.7